Bonds broken and formed, computed (gas phase, 298.15 K, bond dissociation enthalpies in kcal/mol, from a machine-learned potential, ±0.6 kcal/mol)

CS(=O)(=O)C(=O)CC(=O)C(F)F + F → CS(=O)(=O)C(=O)CC(=O)C(F)(F)F + [H][H]; broken C-H in CS(=O)(=O)C(=O)CC(=O)C(F)F 93.3, F-H in F 136.3; formed C-F in CS(=O)(=O)C(=O)CC(=O)C(F)(F)F 115.4, H-H in [H][H] 104.1; ΔH 229.6 - 219.5 = 10.1 kcal/mol

CS(=O)(=O)C(=O)CC(=O)CC#N + S → N#CCC(=O)S + CC(=O)S(C)(=O)=O; broken C-C in CS(=O)(=O)C(=O)CC(=O)CC#N 78.1, S-H in S 90.9; formed C-S in N#CCC(=O)S 74.9, C-H in CC(=O)S(C)(=O)=O 96.9; ΔH 169.0 - 171.8 = -2.8 kcal/mol

CS(=O)C(=O)CC(=O)CC(=O)O + O → CS(=O)C(=O)CO + O=CCC(=O)O; broken C-C in CS(=O)C(=O)CC(=O)CC(=O)O 80.5, O-H in O 118.6; formed C-O in CS(=O)C(=O)CO 87.8, C-H in O=CCC(=O)O 90.2; ΔH 199.1 - 178.0 = 21.1 kcal/mol